# Calculated bonds broken and formed (gas phase, 298.15 K, bond dissociation enthalpies in kJ/mol, from a machine-learned potential, ±3 kJ/mol)

O=Cc1cccc2cc([N+](=O)[O-])[nH]c12 + methane (C) -> acetaldehyde (CC=O) + O=[N+]([O-])c1cc2ccccc2[nH]1
Broken: C-C in O=Cc1cccc2cc([N+](=O)[O-])[nH]c12 436, C-H in methane (C) 438
Formed: C-C in acetaldehyde (CC=O) 353, C-H in O=[N+]([O-])c1cc2ccccc2[nH]1 478
ΔH = 874 - 831 = 43 kJ/mol